Reaction thermochemistry, calculated (isolated molecules, 298.15 K, machine-learned potential, ±4 kJ/mol)

reaction: reaction enthalpy (kJ/mol) | ΔG (kJ/mol) | log10 K
N#Cc1ccc(CC(C(=O)O)c2cccs2)cc1 + O (water) -> NC(=O)c1ccc(CC(C(=O)O)c2cccs2)cc1: -72.1 | -24.0 | 4.2
N#Cc1ccc(CC(C(=O)O)c2cccs2)cc1 + C (methane) -> CC(C(=O)O)c1cccs1 + Cc1ccc(C#N)cc1: 14.7 | -0.5 | 0.1
N#Cc1ccc(CC(C(=O)O)c2cccs2)cc1 + O[N+](=O)[O-] (nitric acid) -> N#Cc1ccc(CC(C(=O)O)c2cccs2)cc1[N+](=O)[O-] + O (water): -100.6 | -92.6 | 16.2
N#Cc1ccc(CC(C(=O)O)c2cccs2)cc1 + O[N+](=O)[O-] (nitric acid) -> N#Cc1ccc(CC(C(=O)O)c2cccs2)c([N+](=O)[O-])c1 + O (water): -109.4 | -100.7 | 17.6
NCc1ccc(CO)s1 -> NCc1ccc(C=O)s1 + [H][H] (hydrogen): 54.2 | 20.4 | -3.6
NCc1ccc(CO)s1 + O[N+](=O)[O-] (nitric acid) -> NCc1cc([N+](=O)[O-])c(CO)s1 + O (water): -127.4 | -118.0 | 20.7
NCc1ccc(CO)s1 + ClCl (chlorine) -> NCc1sc(CO)cc1Cl + Cl (hydrogen chloride): -120.3 | -117.6 | 20.6
NCc1ccc(CO)s1 + ClCl (chlorine) -> NCc1cc(Cl)c(CO)s1 + Cl (hydrogen chloride): -118.3 | -116.0 | 20.3